Heats of reaction (computed, isolated molecules, 298.15 K, ±0.03 eV)

reaction	ΔH (eV)	ΔG (eV)
C=C(C)C1CCCCC1 + Cl → CC(CCl)C1CCCCC1	-0.551	-0.075
C=C(C)C1CCCCC1 + O → CC(C)(O)C1CCCCC1	-0.514	-0.005
C=C(C)C1CCCCC1 + [H][H] → CC(C)C1CCCCC1	-1.188	-0.803
C=C(C)C1CCCCC1 + ClCl → C=C(C)C1(Cl)CCCCC1 + Cl	-1.391	-1.334
C=C(C)C1CCCCC1 + Br → CC(C)(Br)C1CCCCC1	-0.803	-0.309
C=C(C)C1CCCCC1 + C → C=CC + CC1CCCCC1	0.202	0.116
C=C(C)C1CCCCC1 + ClCl → C=C(C)C1CCC(Cl)CC1 + Cl	-1.406	-1.385
C=C(C)C1CCCCC1 + Br → CC(CBr)C1CCCCC1	-0.654	-0.172
C=CCC1CCCCC1 + O → OCCCC1CCCCC1	-0.392	0.081
C=CCC1CCCCC1 + C → C=C + CCC1CCCCC1	0.177	0.136
C=CCC1CCCCC1 + BrBr → BrCC(Br)CC1CCCCC1	-1.305	-0.791
C=CCC1CCCCC1 + O → CC(O)CC1CCCCC1	-0.579	-0.094
C=CCC1CCCCC1 + Br → BrCCCC1CCCCC1	-0.792	-0.305
C=CCC1CCCCC1 + Cl → CC(Cl)CC1CCCCC1	-0.847	-0.374
C=CCC1CCCCC1 + [H][H] → CCCC1CCCCC1	-1.347	-0.982
C=CCC1CCCCC1 + ClCl → C=CCC1(Cl)CCCCC1 + Cl	-1.539	-1.497
CC#CC1CCCCC1 + C → C#CC + CC1CCCCC1	0.233	0.227
CC#CC1CCCCC1 + [H][H] → CC=CC1CCCCC1	-1.657	-1.233
CC#CC1CCCCC1 + ClCl → CC#CC1CCC(Cl)CC1 + Cl	-1.415	-1.386
CC#CC1CCCCC1 + ClCl → CC#CC1CCCC(Cl)C1 + Cl	-1.410	-1.387